Calculated isomers (gas phase, 298.15 K)

C11H13N5O (±0.7 kcal/mol)

isomer	ΔH relative to the lowest isomer listed (kcal/mol)
Cc1ccc(OCc2cnnnc2NN)cc1	76.6
O=C(CCCCn1cncn1)c1ncccn1	26.0
C[C@H](CNc1ccccn1)Oc1ncncn1	10.4
CC(C)n1cnc(C(=O)Nc2cncnc2)c1	0.0

C10H10N2O3 (±0.7 kcal/mol)

isomer	ΔH relative to the lowest isomer listed (kcal/mol)
NC(=O)CC(=O)Nc1cccc(C=O)c1	0.0
COC(=O)c1ccc2nc(OC)[nH]c2c1	12.5
C=CCC(=O)Nc1cccc([N+](=O)[O-])c1	86.9
NC(=O)c1cccc(NC(=O)CC=O)c1	3.9
C=Cc1cccc(NC(=O)C[N+](=O)[O-])c1	87.0
COc1nc2ccc(OC(C)=O)cc2[nH]1	14.8

C6H9BO3 (±0.5 kcal/mol)

isomer	ΔH relative to the lowest isomer listed (kcal/mol)
C#CC[C@H](C=O)CB(O)O	37.0
OB(O)CCc1ccco1	4.8
O=C1C=CC[C@H](B(O)O)C1	0.0
C=C/C=C(\B(O)O)C(C)=O	8.5

C5H8ClNO (±0.4 kcal/mol)

isomer	ΔH relative to the lowest isomer listed (kcal/mol)
CO[C@H](C#N)CCCl	19.6
N#CC[C@H](Cl)CCO	8.1
C=CCC(=O)NCCl	5.7
NC(=O)C/C=C/CCl	0.0
C=C/C(CCCl)=N/O	46.9

C2H3BrS (±0.14 kcal/mol)

isomer	ΔH relative to the lowest isomer listed (kcal/mol)
S/C=C/Br	2.5
S/C=C\Br	0.0

C7H11BO4 (±0.2 kcal/mol)

isomer	ΔH relative to the lowest isomer listed (kcal/mol)
C=CC/C=C\C(=O)OCB(O)O	1.1
C=CC/C=C/C(=O)OCB(O)O	0.0

C9H8N4O2S (±0.7 kcal/mol)

isomer	ΔH relative to the lowest isomer listed (kcal/mol)
N#CCNC(=S)Nc1ccc([N+](=O)[O-])cc1	47.7
O=S(=O)(Nc1ccncc1)c1ccnnc1	23.0
O=S(=O)(Nc1ccccc1)c1ncncn1	0.0
O=S(=O)(Nc1nccnn1)c1ccccc1	14.6

C9H16O2 (±0.2 kcal/mol)

isomer	ΔH relative to the lowest isomer listed (kcal/mol)
COC/C=C/[C@H]1C[C@H]1COC	0.5
COC/C=C\[C@H]1C[C@@H]1COC	1.2
COC/C=C/[C@H]1C[C@@H]1COC	0.0
COC/C=C\[C@H]1C[C@H]1COC	1.9